# Conformers (computed, isolated molecules, atoms numbered as in the SMILES, hydrogens last, from a machine-learned potential, ±0.1 kcal/mol)

## C=C[C@H](OC/C=C/S)C1CC1

conformer: shape | relative energy (kcal/mol)
1: C1-C2-C3-O4 -124°; C2-C3-O4-C5 67°; C3-O4-C5-C6 67°; O4-C5-C6-C7 -124°; C6-C7-S8-H20 -162° | 0.00
2: C1-C2-C3-O4 -124°; C2-C3-O4-C5 73°; C3-O4-C5-C6 -180°; O4-C5-C6-C7 0°; C6-C7-S8-H20 -147° | 0.54
3: C1-C2-C3-O4 -123°; C2-C3-O4-C5 71°; C3-O4-C5-C6 176°; O4-C5-C6-C7 120°; C6-C7-S8-H20 1° | 0.62
4: C1-C2-C3-O4 10°; C2-C3-O4-C5 80°; C3-O4-C5-C6 -169°; O4-C5-C6-C7 3°; C6-C7-S8-H20 1° | 0.94
5: C1-C2-C3-O4 9°; C2-C3-O4-C5 82°; C3-O4-C5-C6 88°; O4-C5-C6-C7 9°; C6-C7-S8-H20 -155° | 0.97

## C=C[C@H](OC/C=C\S)C1CC1

1: C1-C2-C3-O4 -117°; C2-C3-O4-C5 177°; C3-O4-C5-C6 -60°; O4-C5-C6-C7 -42°; C6-C7-S8-H20 7° | 0.00
2: C1-C2-C3-O4 -118°; C2-C3-O4-C5 79°; C3-O4-C5-C6 75°; O4-C5-C6-C7 -125°; C6-C7-S8-H20 167° | 0.06
3: C1-C2-C3-O4 -120°; C2-C3-O4-C5 75°; C3-O4-C5-C6 179°; O4-C5-C6-C7 -62°; C6-C7-S8-H20 22° | 0.40
4: C1-C2-C3-O4 -121°; C2-C3-O4-C5 73°; C3-O4-C5-C6 -178°; O4-C5-C6-C7 -142°; C6-C7-S8-H20 158° | 0.86
5: C1-C2-C3-O4 -122°; C2-C3-O4-C5 68°; C3-O4-C5-C6 175°; O4-C5-C6-C7 144°; C6-C7-S8-H20 -159° | 0.93

## CS[C@H]1CCCC[C@H]2C[C@H](/N=C\c3ccccc3)CC[C@H]2C1

1: C1-S2-C3-C4 168°; C9-C10-N11-C12 109°; N11-C12-C13-C14 -43°; C7 on C8 equatorial; N11 on C10 axial; C22 on C21 axial | 0.00
2: C1-S2-C3-C4 169°; C9-C10-N11-C12 132°; N11-C12-C13-C14 43°; C7 on C8 equatorial; N11 on C10 axial; C22 on C21 axial | 0.07
3: C1-S2-C3-C4 67°; C9-C10-N11-C12 109°; N11-C12-C13-C14 -44°; C7 on C8 equatorial; N11 on C10 axial; C22 on C21 axial | 0.22
4: C1-S2-C3-C4 67°; C9-C10-N11-C12 130°; N11-C12-C13-C14 45°; C7 on C8 equatorial; N11 on C10 axial; C22 on C21 axial | 0.25
5: C1-S2-C3-C4 64°; C9-C10-N11-C12 136°; N11-C12-C13-C14 -140° | 1.91